## Computed deprotonation enthalpies (gas phase, 298.15 K, from a machine-learned potential, ±0.02 eV)

### COC(=O)C1CCCC(C(C)C)O1

ion formed	atom	deprotonation enthalpy (eV)
COC(=O)[C-]1CCCC(C(C)C)O1	C	16.090

### CC(C)c1cc(CO)no1

ion formed	atom	deprotonation enthalpy (eV)
CC(C)c1cc(C[O-])no1	O	15.949

### CNC(=O)CS

ion formed	atom	deprotonation enthalpy (eV)
CNC(=O)C[S-]	S	14.770
C[N-]C(=O)CS	N	15.297
CNC(=O)[CH-]S	C	15.766

### CC(=O)Oc1cc(Cc2ccccc2)on1

ion formed	atom	deprotonation enthalpy (eV)
[CH2-]C(=O)Oc1cc(Cc2ccccc2)on1	C	15.464